**Bonds broken and formed (calculated, isolated molecules, 298.15 K, bond dissociation enthalpies in kJ/mol, ±2 kJ/mol)**

COC1CCC=CC1CCl + [H][H] -> C + OC1CCC=CC1CCl: ΔH -94.7 kJ/mol
  broken: C-O in COC1CCC=CC1CCl 352.9, H-H in [H][H] 435.4
  formed: C-H in C 438.0, O-H in OC1CCC=CC1CCl 445.0

O=C=CS + N -> NS + C=C=O: ΔH 49.7 kJ/mol
  broken: S-C in O=C=CS 323.0, N-H in N 448.6
  formed: S-N in NS 278.6, C-H in C=C=O 443.3

C=CC(=C)c1ccc(F)cc1 + Cl -> C=CC(=C)c1ccc(F)c(Cl)c1 + [H][H]: ΔH 73.0 kJ/mol
  broken: C-H in C=CC(=C)c1ccc(F)cc1 481.5, Cl-H in Cl 431.1
  formed: C-Cl in C=CC(=C)c1ccc(F)c(Cl)c1 404.2, H-H in [H][H] 435.4